Calculated positions (Å) and forces (eV/Å, ±0.009), a distorted molecule. Atoms in the order of the SMILES, hydrogens last

**O=S(=O)(O)O/C=C/CC1CC1**

Energy above the relaxed shape: 2.255 eV

atom x y z Fx Fy Fz
O1 -1.722 1.807 3.300 6.722 14.126 3.667
S2 -2.253 0.668 3.107 -9.625 -12.736 -5.756
O3 -3.576 0.275 3.408 -0.210 0.442 1.317
O4 -1.329 -0.420 3.508 2.785 -3.281 2.050
O5 -2.288 0.422 1.546 1.804 0.891 -2.173
C6 -1.123 0.926 0.785 -1.386 -1.699 0.941
C7 -0.668 0.217 -0.254 -2.037 -0.332 0.963
C8 0.508 0.687 -0.987 -3.199 -2.042 -5.018
C9 1.534 -0.304 -1.147 2.039 -2.284 1.340
C10 2.377 -0.399 -2.343 2.450 0.580 -1.129
C11 1.434 -1.479 -2.134 -3.391 0.397 -1.059
H12 -1.693 -1.329 3.636 0.017 1.404 -0.320
H13 -0.695 1.806 1.228 0.125 0.210 -0.092
H14 -1.282 -0.684 -0.569 1.170 1.114 0.355
H15 0.824 1.583 -0.710 1.594 3.785 1.868
H16 0.183 0.921 -2.098 0.167 -0.401 1.733
H17 2.062 -0.546 -0.203 -0.351 -0.064 -0.645
H18 2.166 0.263 -3.166 0.026 0.207 -0.064
H19 3.446 -0.659 -2.256 -0.668 0.415 0.108
H20 1.744 -2.445 -1.860 0.454 -0.835 0.449
H21 0.524 -1.497 -2.851 1.515 0.104 1.462